Computed conformers (isolated molecules, atoms numbered as in the SMILES, hydrogens last, ±0.004 eV)

Cc1ccc2nc(S)[nH]c2c1

conformer,shape,ΔE (eV)
1,N6-C7-S8-H17 -1°,0.000
2,N6-C7-S8-H17 179°,0.065

Cc1nc2ccc(C3CC3)cc2[nH]1

conformer,shape,ΔE (eV)
1,C6-C7-C8-C9 35°,0.000
2,C6-C7-C8-C9 -145°,0.008
3,C6-C7-C8-C9 127°,0.030

Cc1nc2ccc(Cc3ccccc3)cc2[nH]1

conformer,shape,ΔE (eV)
1,C6-C7-C8-C9 122°; C7-C8-C9-C10 -61°,0.000
2,C6-C7-C8-C9 64°; C7-C8-C9-C10 62°,0.004
3,C6-C7-C8-C9 101°; C7-C8-C9-C10 160°,0.007
4,C6-C7-C8-C9 90°; C7-C8-C9-C10 -81°,0.022
5,C6-C7-C8-C9 91°; C7-C8-C9-C10 91°,0.022

Cc1nc2ccc(O)cc2[nH]1

conformer,shape,ΔE (eV)
1,C6-C7-O8-H17 -2°,0.000
2,C6-C7-O8-H17 180°,0.022

Cc1nc2ccc(S)cc2[nH]1

conformer,shape,ΔE (eV)
1,C6-C7-S8-H17 35°,0.000
2,C6-C7-S8-H17 130°,0.013

Clc1ccc2nc(Cc3ccccc3)[nH]c2c1

conformer,shape,ΔE (eV)
1,N6-C7-C8-C9 145°; C7-C8-C9-C10 106°,0.000
2,N6-C7-C8-C9 143°; C7-C8-C9-C10 -77°,0.001
3,N6-C7-C8-C9 -157°; C7-C8-C9-C10 75°,0.001
4,N6-C7-C8-C9 -131°; C7-C8-C9-C10 53°,0.009
5,N6-C7-C8-C9 127°; C7-C8-C9-C10 109°,0.009